Calculated enthalpies of homolysis of C=COC(C=C)C(=C)C (isolated molecules, 298.15 K, ±0.5 kcal/mol)

| bond | radicals formed | enthalpy of homolysis (kcal/mol) |
| --- | --- | --- |
| C-H | [CH]=COC(C=C)C(=C)C + [H] | 112.7 |
| C-H | [CH]=C(C)C(C=C)OC=C + [H] | 111.9 |
| C-H | [CH]=CC(OC=C)C(=C)C + [H] | 111.7 |
| C-H | C=[C]C(OC=C)C(=C)C + [H] | 109.8 |
| C-H | C=[C]OC(C=C)C(=C)C + [H] | 109.3 |
| C-O | [CH]=C + C=CC([O])C(=C)C | 102.0 |
| C-C | C=[C]C(C=C)OC=C + [CH3] | 101.9 |
| C-H | [CH2]C(=C)C(C=C)OC=C + [H] | 89.2 |
| C-C | C=CO[CH]C(=C)C + [CH]=C | 85.7 |
| C-C | C=C[CH]OC=C + C=[C]C | 82.1 |
| C-H | C=CO[C](C=C)C(=C)C + [H] | 78.3 |
| C-O | C=C[O] + C=C[CH]C(=C)C | 42.7 |